# Computed deprotonation enthalpy by substituent (isolated molecules, 298.15 K, ±2 kJ/mol)

substituent: molecule, product, deprotonation enthalpy (kJ/mol)
nitro: C=CN1CCOC([N+](=O)[O-])C1, C=CN1CCO[C-]([N+](=O)[O-])C1, 1486.2
formyl: C=CN1CCOC(C=O)C1, C=CN1CCO[C-](C=O)C1, 1501.4
acetyl: C=CN1CCOC(C(C)=O)C1, C=CN1CCO[C-](C(C)=O)C1, 1515.6
carboxy: C=CN1CCOC(C(=O)O)C1, C=CN1CCO[C-](C(=O)O)C1, 1524.0
methylsulfonyl: C=CN1CCOC(S(C)(=O)=O)C1, C=CN1CCO[C-](S(C)(=O)=O)C1, 1532.3
methoxycarbonyl: C=CN1CCOC(C(=O)OC)C1, C=CN1CCO[C-](C(=O)OC)C1, 1534.5
cyano: C=CN1CCOC(C#N)C1, C=CN1CCO[C-](C#N)C1, 1537.5
carbamoyl: C=CN1CCOC(C(N)=O)C1, C=CN1CCO[C-](C(N)=O)C1, 1552.6